Computed tautomeric equilibria (isolated molecules, 298.15 K, ±1.7 kJ/mol):

tautomer A	tautomer B	ΔH (A to B) (kJ/mol)	ΔG (A to B) (kJ/mol)	B at equilibrium (%)
CP(C)c1cc(F)n[nH]1	CP(C)c1cc(F)[nH]n1	21	21	<1
CP(C)C1=NNC(=N)C1	CP(C)c1cc(N)[nH]n1	-50	-51	>99
CP(C)c1cc(N)n[nH]1	CP(C)c1cc(N)[nH]n1	16	14	<1
CP(C)c1cc(=N)[nH][nH]1	CP(C)c1cc(N)[nH]n1	-75	-78	>99
CP(C)C1=NN=C(N)C1	CP(C)c1cc(N)[nH]n1	-46	-47	>99
CP(C)c1cc(=NCOC(C)(C)C)[nH]o1	CP(C)c1cc(NCOC(C)(C)C)no1	-68	-68	>99